## Geometry, calculated (gas phase, Å, at the energy minimum)

### CC(=O)O/C=C(\O)C[Si](C)(C)C, C8H16O3Si

28
CC(=O)O/C=C(\O)C[Si](C)(C)C C8H16O3Si
H 5.69 -0.03 1.66
C -0.90 1.19 -0.16
H -1.33 -1.03 -2.58
Si -2.13 -0.23 -0.39
H -4.55 -0.39 0.14
C 1.43 0.83 0.66
H 1.27 1.21 1.66
H -3.02 -1.48 -2.33
H -1.42 -1.43 1.66
C 4.97 -0.05 0.84
H -0.59 -2.06 0.24
O 0.82 0.29 -1.55
C 3.65 0.46 1.33
H 1.76 0.06 -1.56
H -2.27 -2.52 0.56
O 3.43 0.91 2.43
H 5.32 0.57 0.02
H -1.04 1.61 0.83
C 0.52 0.78 -0.31
C -3.78 0.38 0.25
H -1.13 1.97 -0.89
H -3.73 0.64 1.30
O 2.71 0.36 0.36
C -2.28 -0.69 -2.19
H -2.60 0.17 -2.78
H 4.86 -1.07 0.47
H -4.11 1.26 -0.30
C -1.55 -1.69 0.61

Rotational constants (GHz): 1.777, 0.326, 0.310

### CC(=O)O/C=C(/O)Cc1ccc(C(F)(F)F)cc1, C12H11F3O3

29
CC(=O)O/C=C(/O)Cc1ccc(C(F)(F)F)cc1 C12H11F3O3
H -0.62 -2.67 -0.24
H -1.83 -1.64 -2.09
C -0.26 -0.69 -0.98
C -1.17 0.16 -3.05
H 0.75 -1.85 0.52
H 2.78 -0.05 5.01
H -1.39 -0.50 3.23
C -1.16 -1.30 1.26
H 1.26 2.21 -1.88
H 2.99 -0.94 3.47
C -0.28 2.27 -4.07
C -0.75 -0.79 2.42
C -0.30 1.24 -2.98
O -2.48 -1.46 0.95
O 0.23 -0.26 4.83
C -1.15 -0.80 -2.04
C 0.60 0.40 -0.92
O 0.61 -0.61 2.63
C 0.59 1.36 -1.92
F -0.21 3.51 -3.57
C -0.26 -1.71 0.14
H -1.86 0.07 -3.88
C 0.99 -0.33 3.90
H 2.73 0.80 3.45
H -3.02 -1.11 1.66
C 2.48 -0.12 3.97
F 0.79 2.12 -4.87
H 1.29 0.49 -0.09
F -1.36 2.21 -4.85

Rotational constants (GHz): 0.834, 0.162, 0.147

### CC(=O)O/C=C(/O)Cc1ccncc1, C10H11NO3

25
CC(=O)O/C=C(/O)Cc1ccncc1 C10H11NO3
O 2.43 2.98 -1.40
H 0.19 2.68 -1.18
C -0.94 -0.64 -0.98
H 4.61 1.63 -1.36
N -1.73 -1.94 3.06
H -1.71 -1.01 -1.66
C -0.19 -1.27 1.34
H -2.12 2.34 -1.00
C 2.50 1.79 -1.24
C -0.92 0.85 -1.06
C -0.49 -1.68 2.63
O 1.42 0.98 -1.09
H 3.85 0.56 -0.16
H 0.30 -1.81 3.36
H 0.02 -1.03 -1.31
O -2.18 1.38 -1.04
H 0.83 -1.07 1.06
H -3.36 -1.26 0.19
H -3.72 -1.99 2.53
C 3.76 0.99 -1.16
C -2.52 -1.38 0.86
C -2.72 -1.78 2.17
C 0.18 1.60 -1.12
C -1.22 -1.11 0.42
H 3.73 0.17 -1.87

Rotational constants (GHz): 1.267, 0.359, 0.301

### CC(=O)OC/C(O)=C/B(O)O, C5H9BO5

20
CC(=O)OC/C(O)=C/B(O)O C5H9BO5
H -0.36 1.74 1.83
H -1.68 -0.05 -0.87
O 0.57 -1.66 -1.54
H 3.08 -1.97 -1.94
C 2.89 -1.80 -0.89
H -0.87 -1.91 0.27
H -2.81 2.08 -1.82
O -2.54 2.70 -1.15
H -1.62 3.88 0.70
H -0.36 -1.68 1.98
H 3.27 -2.62 -0.29
C 1.41 -1.66 -0.68
O -1.33 2.97 0.83
C -1.39 0.65 -0.10
O -0.12 0.81 1.92
O 1.13 -1.51 0.64
B -1.78 2.14 -0.17
C -0.63 0.12 0.88
C -0.26 -1.33 0.95
H 3.39 -0.89 -0.56

Rotational constants (GHz): 1.990, 0.547, 0.488

### CC(=O)OC/C(O)=C/C(F)(F)F, C6H7F3O3

19
CC(=O)OC/C(O)=C/C(F)(F)F C6H7F3O3
H 0.12 3.14 0.91
H 1.93 0.20 0.74
F -2.89 2.33 -0.80
C 0.99 -2.22 0.45
H 0.69 -0.10 1.95
C -0.81 1.30 -0.50
H 0.63 -3.13 -1.44
F -1.23 3.62 -0.32
O 0.40 -1.05 0.14
O 1.84 -2.32 1.30
F -1.37 2.71 -2.27
C -1.57 2.48 -0.97
C 0.86 0.06 0.89
H -0.62 -3.42 -0.24
O 0.58 2.34 1.18
H -1.06 0.37 -0.98
H 0.94 -4.27 -0.11
C 0.45 -3.34 -0.38
C 0.13 1.29 0.46

Rotational constants (GHz): 1.857, 0.404, 0.354

### CC(=O)OC/C(O)=C\C(F)(F)F, C6H7F3O3

19
CC(=O)OC/C(O)=C\C(F)(F)F C6H7F3O3
H -1.10 0.16 -1.45
O -0.87 2.33 -0.33
H 1.16 3.88 0.03
O -1.81 0.20 1.09
C 0.30 2.00 -0.44
F 1.33 -2.53 0.30
H 2.31 2.51 0.05
C -0.81 -1.89 1.06
C 0.07 -2.94 0.50
H -1.34 -2.14 1.97
C -0.98 -0.69 0.50
F 0.13 -3.99 1.33
H -1.75 1.04 0.61
H 0.16 -1.08 -1.27
O 0.70 0.73 -0.58
C 1.45 2.95 -0.44
H 1.72 3.15 -1.48
C -0.34 -0.26 -0.78
F -0.35 -3.42 -0.69

Rotational constants (GHz): 1.971, 0.471, 0.424